Proton affinities (calculated, isolated molecules, 298.15 K, ±0.019 eV)

O=C(C=CO)CO

ion formed: atom, proton affinity (eV)
- OC=CC(=[OH+])CO: O, 8.801

COCC#CCS

- C[OH+]CC#CCS: O, 8.368
- COCC#CC[SH2+]: S, 8.096

N#CCC(O)S

- [NH+]#CCC(O)S: N, 8.198
- N#CCC(O)[SH2+]: S, 7.810
- N#CCC([OH2+])S: O, 7.657

CPc1cccs1

- C[PH2+]c1cccs1: P, 9.385